Conformers, calculated (isolated molecules, atoms numbered as in the SMILES, hydrogens last, from a machine-learned potential, ±0.4 kJ/mol)

N#CCCC(=S)CN

conformer: shape | energy above the lowest (kJ/mol)
1: C2-C3-C4-C5 58°; C3-C4-C5-S6 62°; C4-C5-C7-N8 39°; C5-C7-N8-H15 -170° | 0.0
2: C2-C3-C4-C5 61°; C3-C4-C5-S6 72°; C4-C5-C7-N8 -58°; C5-C7-N8-H15 -78° | 1.8
3: C2-C3-C4-C5 56°; C3-C4-C5-S6 -132°; C4-C5-C7-N8 44°; C5-C7-N8-H15 -169° | 3.0
4: C2-C3-C4-C5 179°; C3-C4-C5-S6 -70°; C4-C5-C7-N8 -55°; C5-C7-N8-H15 160° | 3.3
5: C2-C3-C4-C5 -63°; C3-C4-C5-S6 -65°; C4-C5-C7-N8 -107°; C5-C7-N8-H15 -57° | 7.5

N[N@]1C[C@H]1c1ccco1

1: H10-N1-N2-C3 -93°; C3-C4-C5-C6 69° | 0.0
2: H10-N1-N2-C3 157°; C3-C4-C5-C6 -16° | 0.5